Relaxed molecules, computed positions (Å). Atoms in no particular order

atom,x (Å),y (Å),z (Å)
F1,-0.602,-0.022,-2.578
C2,-0.005,-0.650,1.056
H3,1.014,-0.513,-1.489
H4,0.981,1.123,2.015
H5,-1.789,-0.411,-0.279
C6,-0.060,-0.701,-1.493
H7,0.034,1.860,-0.701
H8,-0.233,-1.764,-1.644
H9,1.747,0.525,0.531
H10,-0.697,-0.699,1.891
C11,-0.721,-0.204,-0.233
C12,-0.292,1.239,0.129
H13,-1.063,1.761,0.689
Cl14,0.884,-2.194,1.055
C15,0.801,0.651,1.053

Bonds of each atom but hydrogen, with their lengths:
F1: C6 1.390
C2: H10 1.086, C11 1.540, Cl14 1.782, C15 1.530
C6: F1 1.390, H3 1.090, H8 1.088, C11 1.507
C11: C2 1.540, H5 1.089, C6 1.507, C12 1.548
C12: H7 1.087, C11 1.548, H13 1.087, C15 1.547
Cl14: C2 1.782
C15: C2 1.530, H4 1.087, H9 1.088, C12 1.547

SMILES: FC[C@@H]1CC[C@@H]1Cl

Atoms in the order of the SMILES: F1, C6, C11, C12, C15, C2, Cl14

---

atom,x (Å),y (Å),z (Å)
H1,-1.486,0.640,0.162
C2,-0.565,0.079,-2.397
H3,0.228,-1.159,-3.913
H4,-1.959,-1.138,-1.310
H5,-0.742,2.869,0.257
O6,-0.233,2.185,0.702
H7,2.003,-0.633,4.367
O8,2.016,-2.039,1.717
C9,-0.462,0.987,-0.025
C10,0.432,-0.268,1.954
C11,0.376,-0.308,-3.262
C12,-1.884,-0.621,-2.268
O13,-1.275,2.310,-1.774
H14,-0.584,-0.560,2.240
H15,0.691,1.652,-1.683
H16,0.631,0.660,2.494
C17,1.455,-1.486,3.962
H18,1.322,0.212,-3.329
H19,-2.009,-1.358,-3.060
C20,-0.321,1.272,-1.513
H21,0.462,-1.475,4.413
H22,-2.706,0.092,-2.315
C23,0.527,-0.052,0.455
H24,-1.151,2.606,-2.678
H25,0.355,-0.993,-0.066
C26,1.366,-1.340,2.464
H27,1.977,-2.402,4.217
H28,1.538,0.268,0.194

Bonds of each atom but hydrogen, with their lengths:
C2: C11 1.335, C12 1.499, C20 1.505
O6: H5 0.962, C9 1.420
O8: C26 1.212
C9: H1 1.097, O6 1.420, C20 1.522, C23 1.513
C10: H14 1.095, H16 1.092, C23 1.517, C26 1.511
C11: C2 1.335, H3 1.082, H18 1.082
C12: C2 1.499, H4 1.091, H19 1.089, H22 1.089
O13: C20 1.434, H24 0.959
C17: H7 1.092, H21 1.091, C26 1.508, H27 1.085
C20: C2 1.505, C9 1.522, O13 1.434, H15 1.094
C23: C9 1.513, C10 1.517, H25 1.089, H28 1.092
C26: O8 1.212, C10 1.511, C17 1.508

Double bonds: C2=C11, O8=C26

SMILES: C=C(C)[C@@H](O)[C@H](O)CCC(C)=O

Atoms in the order of the SMILES: C11, C2, C12, C20, O13, C9, O6, C23, C10, C26, C17, O8

---

atom,x (Å),y (Å),z (Å)
F1,-2.578,-2.703,0.779
C2,-0.097,-0.441,-0.028
H3,2.884,0.325,-1.366
H4,-0.111,2.725,0.548
O5,-0.869,-1.569,0.152
C6,1.498,1.690,-0.434
C7,0.267,1.776,0.191
F8,-2.927,-0.699,0.097
C9,1.120,-0.662,-0.669
F10,-1.998,-1.042,2.007
C11,-2.082,-1.476,0.758
N12,-0.533,0.719,0.397
H13,2.101,2.574,-0.574
H14,1.395,-1.657,-0.984
C15,1.929,0.439,-0.873

Bonds of each atom but hydrogen, with their lengths:
F1: C11 1.324
C2: O5 1.379, C9 1.393, N12 1.310
O5: C2 1.379, C11 1.359
C6: C7 1.383, H13 1.079, C15 1.394
C7: H4 1.082, C6 1.383, N12 1.342
F8: C11 1.325
C9: C2 1.393, H14 1.079, C15 1.381
F10: C11 1.325
C11: F1 1.324, O5 1.359, F8 1.325, F10 1.325
N12: C2 1.310, C7 1.342
C15: H3 1.081, C6 1.394, C9 1.381

Aromatic bonds: C2:C9, C2:N12, C6:C7, C6:C15, C7:N12, C9:C15

SMILES: FC(F)(F)Oc1ccccn1

Atoms in the order of the SMILES: F1, C11, F8, F10, O5, C2, C9, C15, C6, C7, N12